**Reaction enthalpies from bond strengths (computed, isolated molecules, 298.15 K, bond dissociation enthalpies in kcal/mol, ±0.5 kcal/mol)**

CC(=O)CCCC[N+](=O)[O-] + OO → O + CC(=O)CCC(O)C[N+](=O)[O-]; broken H-C in CC(=O)CCCC[N+](=O)[O-] 99.5, O-O in OO 50.1; formed H-O in O 118.6, C-O in CC(=O)CCC(O)C[N+](=O)[O-] 96.8; ΔH 149.6 - 215.4 = -65.8 kcal/mol